Deprotonation enthalpies (calculated, gas phase, 298.15 K, ±1.9 kJ/mol)

CCOC(=O)CC1CC1:

ion formed	atom	deprotonation enthalpy (kJ/mol)
CCOC(=O)[CH-]C1CC1	C	1548.5

CCOC(=O)CC=O:

ion formed	atom	deprotonation enthalpy (kJ/mol)
CCOC(=O)[CH-]C=O	C	1417.3

CCOC(=O)CCO:

ion formed	atom	deprotonation enthalpy (kJ/mol)
CCOC(=O)[CH-]CO	C	1527.1
CCOC(=O)CC[O-]	O	1559.5

CCOC(=O)CF:

ion formed	atom	deprotonation enthalpy (kJ/mol)
CCOC(=O)[CH-]F	C	1547.7

CCOC(=O)CN:

ion formed	atom	deprotonation enthalpy (kJ/mol)
CCOC(=O)[CH-]N	C	1556.9
CCOC(=O)C[NH-]	N	1627.0

CCOC(=O)CN(C)C:

ion formed	atom	deprotonation enthalpy (kJ/mol)
CCOC(=O)[CH-]N(C)C	C	1547.0